Conformers, calculated (isolated molecules, atoms numbered as in the SMILES, hydrogens last, from a machine-learned potential, ±0.004 eV)

**C[Si](C)(C)/C=C/C=C\C=C\c1ccco1**

| conformer | shape | energy above the lowest (eV) |
| --- | --- | --- |
| 1 | C1-Si2-C5-C6 -180°; C5-C6-C7-C8 180°; C7-C8-C9-C10 -180°; C9-C10-C11-C12 -180° | 0.000 |
| 2 | C1-Si2-C5-C6 -120°; C5-C6-C7-C8 -180°; C7-C8-C9-C10 -180°; C9-C10-C11-C12 2° | 0.004 |
| 3 | C1-Si2-C5-C6 -119°; C5-C6-C7-C8 -41°; C7-C8-C9-C10 176°; C9-C10-C11-C12 -180° | 0.087 |
| 4 | C1-Si2-C5-C6 2°; C5-C6-C7-C8 173°; C7-C8-C9-C10 -39°; C9-C10-C11-C12 177° | 0.097 |
| 5 | C1-Si2-C5-C6 -119°; C5-C6-C7-C8 172°; C7-C8-C9-C10 -36°; C9-C10-C11-C12 179° | 0.098 |

**C[Si](C)(C)/C=C/C=C/C=C/c1cccs1**

| conformer | shape | energy above the lowest (eV) |
| --- | --- | --- |
| 1 | C1-Si2-C5-C6 120°; C5-C6-C7-C8 -180°; C7-C8-C9-C10 180°; C9-C10-C11-C12 180° | 0.000 |
| 2 | C1-Si2-C5-C6 -2°; C5-C6-C7-C8 179°; C7-C8-C9-C10 179°; C9-C10-C11-C12 0° | 0.047 |
| 3 | C1-Si2-C5-C6 -171°; C5-C6-C7-C8 178°; C7-C8-C9-C10 179°; C9-C10-C11-C12 178° | 0.048 |
| 4 | C1-Si2-C5-C6 180°; C5-C6-C7-C8 179°; C7-C8-C9-C10 -180°; C9-C10-C11-C12 -1° | 0.096 |
| 5 | C1-Si2-C5-C6 -120°; C5-C6-C7-C8 -22°; C7-C8-C9-C10 179°; C9-C10-C11-C12 179° | 0.135 |

**Cc1ccc(/C=C/C=C/C=C\C(F)(F)F)cc1**

| conformer | shape | energy above the lowest (eV) |
| --- | --- | --- |
| 1 | C4-C5-C6-C7 179°; C6-C7-C8-C9 179°; C8-C9-C10-C11 -179°; C10-C11-C12-F13 -61° | 0.000 |
| 2 | C4-C5-C6-C7 -3°; C6-C7-C8-C9 -180°; C8-C9-C10-C11 180°; C10-C11-C12-F13 -3° | 0.021 |
| 3 | C4-C5-C6-C7 168°; C6-C7-C8-C9 -24°; C8-C9-C10-C11 -178°; C10-C11-C12-F13 13° | 0.161 |
| 4 | C4-C5-C6-C7 178°; C6-C7-C8-C9 180°; C8-C9-C10-C11 35°; C10-C11-C12-F13 -83° | 0.190 |
| 5 | C4-C5-C6-C7 -3°; C6-C7-C8-C9 180°; C8-C9-C10-C11 -33°; C10-C11-C12-F13 -160° | 0.192 |

**Cc1ccc(/C=C/C=C\C=C\C(F)(F)F)cc1**

| conformer | shape | energy above the lowest (eV) |
| --- | --- | --- |
| 1 | C4-C5-C6-C7 -174°; C6-C7-C8-C9 -179°; C8-C9-C10-C11 179°; C10-C11-C12-F13 -121° | 0.000 |
| 2 | C4-C5-C6-C7 -8°; C6-C7-C8-C9 174°; C8-C9-C10-C11 -39°; C10-C11-C12-F13 -119° | 0.128 |
| 3 | C4-C5-C6-C7 -12°; C6-C7-C8-C9 -39°; C8-C9-C10-C11 172°; C10-C11-C12-F13 2° | 0.143 |
| 4 | C4-C5-C6-C7 -165°; C6-C7-C8-C9 -38°; C8-C9-C10-C11 -41°; C10-C11-C12-F13 4° | 0.351 |